Proton affinities (calculated, isolated molecules, 298.15 K, ±0.6 kcal/mol)

**CSc1ccc2cc(C#N)oc2c1**

| ion formed | atom | proton affinity (kcal/mol) |
| --- | --- | --- |
| CSc1ccc2cc(C#[NH+])oc2c1 | N | 195.8 |
| C[SH+]c1ccc2cc(C#N)oc2c1 | S | 195.2 |

**CSc1ccc2cc(C(F)(F)F)oc2c1**

| ion formed | atom | proton affinity (kcal/mol) |
| --- | --- | --- |
| C[SH+]c1ccc2cc(C(F)(F)F)oc2c1 | S | 197.4 |

**CSc1ccc2cc(C(N)=O)oc2c1**

| ion formed | atom | proton affinity (kcal/mol) |
| --- | --- | --- |
| CSc1ccc2cc(C(N)=[OH+])oc2c1 | O | 215.3 |
| C[SH+]c1ccc2cc(C(N)=O)oc2c1 | S | 199.4 |

**CSc1ccc2cc(C=O)oc2c1**

| ion formed | atom | proton affinity (kcal/mol) |
| --- | --- | --- |
| CSc1ccc2cc(C=[OH+])oc2c1 | O | 212.1 |
| C[SH+]c1ccc2cc(C=O)oc2c1 | S | 197.6 |

**CSc1ccc2cc(CN)oc2c1**

| ion formed | atom | proton affinity (kcal/mol) |
| --- | --- | --- |
| CSc1ccc2cc(C[NH3+])oc2c1 | N | 219.5 |
| C[SH+]c1ccc2cc(CN)oc2c1 | S | 206.5 |

**CSc1ccc2cc(Cl)oc2c1**

| ion formed | atom | proton affinity (kcal/mol) |
| --- | --- | --- |
| C[SH+]c1ccc2cc(Cl)oc2c1 | S | 201.4 |

**CSc1ccc2cc(F)oc2c1**

| ion formed | atom | proton affinity (kcal/mol) |
| --- | --- | --- |
| C[SH+]c1ccc2cc(F)oc2c1 | S | 202.0 |

**CSc1ccc2cc(NC(C)=O)oc2c1**

| ion formed | atom | proton affinity (kcal/mol) |
| --- | --- | --- |
| CSc1ccc2cc(NC(C)=[OH+])oc2c1 | O | 213.1 |
| C[SH+]c1ccc2cc(NC(C)=O)oc2c1 | S | 207.4 |

**CSc1ccc2cc(OC(C)=O)oc2c1**

| ion formed | atom | proton affinity (kcal/mol) |
| --- | --- | --- |
| C[SH+]c1ccc2cc(OC(C)=O)oc2c1 | S | 205.5 |
| CSc1ccc2cc(OC(C)=[OH+])oc2c1 | O | 197.0 |

**CSc1ccc2cc(S)oc2c1**

| ion formed | atom | proton affinity (kcal/mol) |
| --- | --- | --- |
| C[SH+]c1ccc2cc(S)oc2c1 | S | 203.1 |
| CSc1ccc2cc([SH2+])oc2c1 | S | 186.5 |

**CSc1ccc2cc([N+](=O)[O-])oc2c1**

| ion formed | atom | proton affinity (kcal/mol) |
| --- | --- | --- |
| C[SH+]c1ccc2cc([N+](=O)[O-])oc2c1 | S | 193.8 |

**CSc1ccc2ccoc2c1**

| ion formed | atom | proton affinity (kcal/mol) |
| --- | --- | --- |
| C[SH+]c1ccc2ccoc2c1 | S | 203.1 |